## Conformers of NC[C@H]1CO[C@@H](C(F)(F)F)C1, computed (isolated molecules, atoms numbered as in the SMILES, hydrogens last, from a machine-learned potential, ±0.1 kcal/mol)

conformer	shape	energy above the lowest (kcal/mol)
1	H12-N1-C2-C3 -175°; N1-C2-C3-C4 62°; O5-C6-C7-F8 179°	0.00
2	H12-N1-C2-C3 75°; N1-C2-C3-C4 68°; O5-C6-C7-F8 64°	0.20
3	H12-N1-C2-C3 -173°; N1-C2-C3-C4 180°; O5-C6-C7-F8 179°	0.31
4	H12-N1-C2-C3 168°; N1-C2-C3-C4 -175°; O5-C6-C7-F8 -177°	0.46
5	H12-N1-C2-C3 -59°; N1-C2-C3-C4 -179°; O5-C6-C7-F8 179°	0.73